# Bonds broken and formed (calculated, gas phase, 298.15 K, bond dissociation enthalpies in kJ/mol, from a machine-learned potential, ±1.9 kJ/mol)

OC(S)C1CO1 + chlorine, ClCl → hydrogen chloride, Cl + OC(S)(Cl)C1CO1
Broken: H-C in OC(S)C1CO1 379, Cl-Cl in chlorine, ClCl 242
Formed: H-Cl in hydrogen chloride, Cl 431, C-Cl in OC(S)(Cl)C1CO1 317
ΔH = 621 - 748 = -127 kJ/mol